Reaction energies, calculated (isolated molecules, 298.15 K, machine-learned potential, ±0.8 kcal/mol)

reaction: type; heat of reaction (kcal/mol)
- COC(=O)CC(C)CO + O = CC(CO)CC(=O)O + CO: hydrolysis of the C(=O)-O bond; 5.0
- COc1ccc(C=C=CCC(C)=O)cc1 + O[N+](=O)[O-] = COc1ccc(C=C=CCC(C)=O)c([N+](=O)[O-])c1 + O: nitration of the aromatic ring with nitric acid; -27.1
- O=C(COc1ccccc1)OO + ClCl = O=C(COc1cccc(Cl)c1)OO + Cl: chlorination of the aromatic ring; -29.0